**Bond dissociation enthalpies (calculated, isolated molecules, 298.15 K, machine-learned potential, ±0.02 eV)**

Nc1ncc(Cl)cn1:

bond: radicals formed | bond dissociation enthalpy (eV)
C-N: [NH2] (amino radical) + Clc1cn[c]nc1 | 4.857
C-H: Nc1n[c]c(Cl)cn1 + [H] (hydrogen atom) | 4.672
N-H: [NH]c1ncc(Cl)cn1 + [H] (hydrogen atom) | 4.480
C-Cl: Nc1nc[c]cn1 + [Cl] (chlorine atom) | 4.239

CC(=O)C(C)(C)CN:

C-H: [CH2]C(C)(CN)C(C)=O + [H] (hydrogen atom) | 4.389
N-H: CC(=O)C(C)(C)C[NH] + [H] (hydrogen atom) | 4.348
C-H: [CH2]C(=O)C(C)(C)CN + [H] (hydrogen atom) | 4.174
C-H: CC(=O)C(C)(C)[CH]N + [H] (hydrogen atom) | 4.005
C-N: [CH2]C(C)(C)C(C)=O + [NH2] (amino radical) | 3.769
C-C: [CH3] (methyl radical) + CC(C)([C]=O)CN | 3.625
C-C: C[C]=O (acetyl radical) + C[C](C)CN | 3.529
C-C: C[C](CN)C(C)=O + [CH3] (methyl radical) | 3.468
C-C: C[C](C)C(C)=O + [CH2]N | 3.099

N#CCC=NCO:

C-C: [C]#N + [CH2]C=NCO | 4.715
O-H: N#CCC=NC[O] + [H] (hydrogen atom) | 4.570
C-H: N#CC[C]=NCO + [H] (hydrogen atom) | 4.331
C-O: [CH2]N=CCC#N + [OH] (hydroxyl radical) | 3.729
C-H: N#C[CH]C=NCO + [H] (hydrogen atom) | 3.681
C-C: [CH2]C#N + [CH]=NCO | 3.610
C-H: N#CCC=N[CH]O + [H] (hydrogen atom) | 3.425
C-N: [N]=CCC#N + [CH2]O | 3.367

C#Cc1cc2nc(C)nnc2cc1C(=O)O:

C-C: [C]#C + Cc1nnc2cc(C(=O)O)[c]cc2n1 | 5.916
C-H: [C]#Cc1cc2nc(C)nnc2cc1C(=O)O + [H] (hydrogen atom) | 5.770
C-H: C#Cc1[c]c2nc(C)nnc2cc1C(=O)O + [H] (hydrogen atom) | 5.050
C-H: C#Cc1cc2nc(C)nnc2[c]c1C(=O)O + [H] (hydrogen atom) | 5.021
O-H: C#Cc1cc2nc(C)nnc2cc1C([O])=O + [H] (hydrogen atom) | 4.697
C-O: C#Cc1cc2nc(C)nnc2cc1[C]=O + [OH] (hydroxyl radical) | 4.680
C-C: C#Cc1cc2n[c]nnc2cc1C(=O)O + [CH3] (methyl radical) | 4.565
C-C: C#Cc1[c]cc2nnc(C)nc2c1 + O=[C]O | 4.476
C-H: C#Cc1cc2nc([CH2])nnc2cc1C(=O)O + [H] (hydrogen atom) | 3.969